Conformers, calculated (isolated molecules, atoms numbered as in the SMILES, hydrogens last, ±0.004 eV)

C#Cc1c(C)nc(CCOC(=O)O)nc1[C@H](C)C[N+](=O)[O-]

conformer	shape	energy above the lowest (eV)
1	N6-C7-C8-C9 -91°; C7-C8-C9-O10 -55°; C8-C9-O10-C11 -75°; C9-O10-C11-O12 -9°; O10-C11-O13-H30 -6°; hydrogen bond O13-H···O21 1.88 Å	0.000
2	N6-C7-C8-C9 163°; C7-C8-C9-O10 71°; C8-C9-O10-C11 -169°; C9-O10-C11-O12 -10°; O10-C11-O13-H30 -10°; hydrogen bond O13-H···O21 1.93 Å	0.083
3	N6-C7-C8-C9 34°; C7-C8-C9-O10 -179°; C8-C9-O10-C11 -81°; C9-O10-C11-O12 -1°; O10-C11-O13-H30 -180°	0.174
4	N6-C7-C8-C9 145°; C7-C8-C9-O10 -48°; C8-C9-O10-C11 -83°; C9-O10-C11-O12 -7°; O10-C11-O13-H30 -6°; hydrogen bond O13-H···O20 1.99 Å	0.185
5	N6-C7-C8-C9 2°; C7-C8-C9-O10 -176°; C8-C9-O10-C11 -81°; C9-O10-C11-O12 -1°; O10-C11-O13-H30 180°	0.198

C#Cc1c(C)nc2ccccc2c1N[C@]1(CC)CCC[C@H](OC)C1

conformer	shape	energy above the lowest (eV)
1	C12-C13-N14-C15 76°; C13-N14-C15-C16 -1°; N14-C15-C16-C17 -179°; C20-C21-O22-C23 73°; N14 on C15 axial; C16 on C15 equatorial; O22 on C21 axial; hydrogen bond N14-H···O22 1.99 Å	0.000
2	C12-C13-N14-C15 66°; C13-N14-C15-C16 116°; N14-C15-C16-C17 -74°; C20-C21-O22-C23 167°; N14 on C15 equatorial; C16 on C15 axial; O22 on C21 equatorial	0.057
3	C12-C13-N14-C15 66°; C13-N14-C15-C16 117°; N14-C15-C16-C17 -74°; C20-C21-O22-C23 73°; N14 on C15 equatorial; C16 on C15 axial; O22 on C21 equatorial	0.059
4	C12-C13-N14-C15 -84°; C13-N14-C15-C16 91°; N14-C15-C16-C17 62°; C20-C21-O22-C23 -65°; N14 on C15 equatorial; C16 on C15 axial; O22 on C21 equatorial	0.084
5	C12-C13-N14-C15 -88°; C13-N14-C15-C16 178°; N14-C15-C16-C17 167°; C20-C21-O22-C23 169°; N14 on C15 equatorial; C16 on C15 axial; O22 on C21 equatorial	0.185

C#Cc1c(C)nnn1CN[C@H]1CNC[C@H]2N[C@@H](OC)CCC[C@H]21

conformer	shape	energy above the lowest (eV)
1	N7-N8-C9-N10 -59°; N8-C9-N10-C11 -55°; C9-N10-C11-C12 173°; N16-C17-O18-C19 -79°; N10 on C11 equatorial; N16 on C15 equatorial; C22 on C23 axial	0.000
2	N7-N8-C9-N10 106°; N8-C9-N10-C11 -64°; C9-N10-C11-C12 83°; N16-C17-O18-C19 -164°; N10 on C11 equatorial; N16 on C15 equatorial; C22 on C23 axial	0.048
3	N7-N8-C9-N10 54°; N8-C9-N10-C11 72°; C9-N10-C11-C12 -36°; N16-C17-O18-C19 -65°; N10 on C11 equatorial; N16 on C15 equatorial; C22 on C23 axial	0.113
4	N7-N8-C9-N10 68°; N8-C9-N10-C11 95°; C9-N10-C11-C12 160°; N16-C17-O18-C19 63°; N10 on C11 equatorial; N16 on C15 equatorial; C22 on C23 axial	0.128
5	N7-N8-C9-N10 -114°; N8-C9-N10-C11 93°; C9-N10-C11-C12 165°; N16-C17-O18-C19 -67°	0.175